**Acidities of CS(=O)C[SiH2]C(C)(C)C, computed (isolated molecules, 298.15 K, ±0.02 eV)**

ion formed: atom, deprotonation enthalpy (eV)
CS(=O)[CH-][SiH2]C(C)(C)C: C, 15.458